**Calculated geometry (gas phase, Å, at the energy minimum)**

**CS(=O)(=O)[C@H]1CCCN[C@@H]2SCCC[C@H]12, C10H19NO2S2**

Rotational constants (GHz): 0.719, 0.380, 0.296

34
CS(=O)(=O)[C@H]1CCCN[C@@H]2SCCC[C@H]12 C10H19NO2S2
C 3.0052 -0.7000 1.3603
S 1.4243 -1.2149 1.9674
O 1.3853 -0.9233 3.3723
O 1.2050 -2.5613 1.5189
C 0.2427 -0.1373 1.1480
C 0.5486 1.3220 1.5048
C -0.6679 2.2407 1.3810
C -1.0519 2.6000 -0.0499
N -1.2812 1.4831 -0.9536
C -0.1049 0.6945 -1.2555
S -0.0370 0.1759 -3.0037
C -1.3523 -1.0596 -2.9604
C -1.0819 -2.1391 -1.9259
C -0.9839 -1.5762 -0.5138
C 0.1179 -0.5251 -0.3454
H 3.0394 -0.7934 0.2786
H 3.2053 0.3174 1.6827
H 3.7157 -1.3856 1.8161
H -0.6771 -0.4199 1.6726
H 1.3705 1.7047 0.8941
H 0.8862 1.3391 2.5413
H -0.4664 3.1665 1.9251
H -1.5178 1.7658 1.8799
H -0.2641 3.2134 -0.4940
H -1.9537 3.2133 -0.0380
H -2.0468 0.9047 -0.6363
H 0.7568 1.3595 -1.1818
H -1.3969 -1.4744 -3.9662
H -2.3025 -0.5563 -2.7683
H -0.1502 -2.6498 -2.1774
H -1.8816 -2.8823 -1.9607
H -1.9469 -1.1357 -0.2283
H -0.7917 -2.3835 0.1913
H 1.0539 -0.9827 -0.6753

**CS[C@H]1C[C@](Br)(C(C)=O)C[C@H](Cl)[C@@H]1S(N)(=O)=O, C9H15BrClNO3S2**

Rotational constants (GHz): 0.462, 0.199, 0.170

32
CS[C@H]1C[C@](Br)(C(C)=O)C[C@H](Cl)[C@@H]1S(N)(=O)=O C9H15BrClNO3S2
C 2.6435 0.3500 2.3410
S 2.5320 1.0271 0.6762
C 0.9557 0.3633 0.0874
C 1.0143 -1.1630 -0.0502
C -0.2382 -1.7205 -0.7083
Br -0.1632 -3.6903 -0.5805
C -0.2388 -1.4853 -2.2291
C -1.4214 -1.9475 -3.0431
O 0.7192 -0.9659 -2.7511
C -1.5015 -1.2724 0.0201
C -1.5578 0.2363 0.2269
Cl -1.8360 1.0634 -1.3429
C -0.2842 0.7362 0.9057
S -0.4219 2.4670 1.3913
N 0.2068 3.2928 0.1385
O 0.4096 2.6299 2.5404
O -1.8153 2.7789 1.4517
H 3.5966 0.6974 2.7333
H 1.8475 0.7365 2.9720
H 2.6523 -0.7372 2.3307
H 0.8629 0.8110 -0.9026
H 1.8872 -1.4327 -0.6390
H 1.1118 -1.6146 0.9385
H -1.9169 -1.0672 -3.4476
H -2.1338 -2.5356 -2.4729
H -1.0476 -2.5418 -3.8736
H -1.5034 -1.7381 1.0086
H -2.3975 -1.6060 -0.4992
H -2.4193 0.4990 0.8332
H -0.2391 0.2370 1.8797
H 1.1406 3.6330 0.3122
H -0.4440 3.9593 -0.2472

**CS[C@H]1C[C@](Br)(C(C)=O)C[C@@H](Cl)[C@H]1S(N)(=O)=O, C9H15BrClNO3S2**

Rotational constants (GHz): 0.352, 0.229, 0.189

32
CS[C@H]1C[C@](Br)(C(C)=O)C[C@@H](Cl)[C@H]1S(N)(=O)=O C9H15BrClNO3S2
C 3.1361 0.3937 -1.3211
S 1.9433 1.6348 -0.7849
C 0.5786 0.4952 -0.4033
C 0.6782 -0.1234 0.9940
C -0.3138 -1.2782 1.0939
Br -0.2778 -1.9989 2.9231
C 0.1026 -2.4648 0.2129
C 1.5230 -2.9613 0.2987
O -0.6890 -2.9504 -0.5635
C -1.7387 -0.8256 0.8032
C -1.8159 -0.0770 -0.5247
Cl -3.5124 0.4335 -0.7993
C -0.8205 1.0812 -0.6683
S -1.1755 2.5182 0.3695
N -2.2874 3.3302 -0.5118
O -0.0087 3.3416 0.3699
O -1.7420 2.0636 1.6003
H 3.3922 -0.2908 -0.5138
H 2.7724 -0.1622 -2.1840
H 4.0348 0.9361 -1.6060
H 0.6789 -0.3019 -1.1485
H 0.4486 0.6228 1.7546
H 1.6933 -0.4726 1.1750
H 1.5477 -4.0005 -0.0148
H 1.9417 -2.8537 1.2952
H 2.1322 -2.3804 -0.3967
H -2.0754 -0.1747 1.6045
H -2.3922 -1.6928 0.7458
H -1.6093 -0.7679 -1.3390
H -0.8554 1.4759 -1.6830
H -2.0522 4.3117 -0.5488
H -3.2372 3.1384 -0.2289

**CC(=O)C/C=C\Cc1ccc(Cl)cc1, C12H13ClO**

Rotational constants (GHz): 1.218, 0.273, 0.240

27
CC(=O)C/C=C\Cc1ccc(Cl)cc1 C12H13ClO
C -1.3952 1.0949 3.1228
C -1.4085 1.5550 1.6904
O -0.5587 2.2952 1.2442
C -2.5249 1.0219 0.8101
C -2.2712 -0.4289 0.4830
C -1.4786 -0.8665 -0.4991
C -0.6923 -0.0193 -1.4589
C 0.7805 -0.3417 -1.3800
C 1.6209 0.3805 -0.5334
C 2.9698 0.0623 -0.4272
C 3.4787 -0.9914 -1.1736
Cl 5.1587 -1.3972 -1.0453
C 2.6645 -1.7242 -2.0254
C 1.3185 -1.3920 -2.1217
H -2.2477 1.5298 3.6462
H -0.4741 1.4047 3.6052
H -1.5011 0.0113 3.1719
H -2.5618 1.6356 -0.0864
H -3.4756 1.1142 1.3363
H -2.7533 -1.1638 1.1160
H -1.3659 -1.9384 -0.6218
H -1.0435 -0.2149 -2.4749
H -0.8420 1.0387 -1.2528
H 1.2177 1.2012 0.0452
H 3.6221 0.6246 0.2243
H 3.0813 -2.5350 -2.6042
H 0.6818 -1.9566 -2.7910

**C1CCC[C@H]2[C@H](CC1)CC[C@H]1CC[C@@H]12, C14H24**

Rotational constants (GHz): 1.217, 0.481, 0.375

38
C1CCC[C@H]2[C@H](CC1)CC[C@H]1CC[C@@H]12 C14H24
C -2.4135 -0.6626 -2.3817
C -1.3473 0.3979 -2.6274
C 0.0937 -0.0925 -2.6949
C 0.6725 -0.7008 -1.4141
C 0.4156 0.0997 -0.1268
C -0.7088 -0.4704 0.7820
C -2.1234 -0.4908 0.1851
C -2.3557 -1.3931 -1.0363
C -0.8051 0.2506 2.1491
C 0.4961 0.3664 2.9598
C 1.4968 0.9695 2.0101
C 3.0374 1.0477 2.0622
C 3.0061 0.8149 0.5207
C 1.6435 0.1255 0.7538
H -3.3873 -0.1706 -2.4544
H -2.3845 -1.3997 -3.1890
H -1.5785 0.8940 -3.5728
H -1.4284 1.1737 -1.8630
H 0.7188 0.7609 -2.9718
H 0.1910 -0.8172 -3.5079
H 0.3282 -1.7265 -1.2828
H 1.7546 -0.7730 -1.5551
H 0.1662 1.1366 -0.3861
H -0.4280 -1.5140 0.9802
H -2.7890 -0.8216 0.9856
H -2.4296 0.5352 -0.0427
H -1.5999 -2.1775 -1.0582
H -3.3078 -1.9123 -0.9123
H -1.1835 1.2630 1.9681
H -1.5682 -0.2582 2.7421
H 0.8338 -0.6224 3.2828
H 0.3230 0.9663 3.8553
H 1.1366 1.9580 1.6998
H 3.4960 1.9604 2.4362
H 3.4673 0.1855 2.5726
H 3.8114 0.2397 0.0690
H 2.8894 1.7612 -0.0091
H 1.8601 -0.9035 1.0720

**C1CCC[C@H]2[C@H](CC1)CC[C@@H]1CC[C@@H]12, C14H24**

Rotational constants (GHz): 1.177, 0.521, 0.415

38
C1CCC[C@H]2[C@H](CC1)CC[C@@H]1CC[C@@H]12 C14H24
C 2.6020 -1.8752 0.5796
C 1.7614 -2.1129 -0.6832
C 0.2882 -2.4449 -0.4277
C -0.4427 -1.6031 0.6163
C -0.6407 -0.1098 0.3441
C 0.6337 0.7400 0.2249
C 1.6558 0.4534 1.3376
C 2.8529 -0.4096 0.9372
C 0.2173 2.2130 0.2301
C -0.6297 2.5625 -0.9883
C -1.7898 1.6076 -1.1926
C -3.0142 1.6064 -0.2493
C -3.0673 0.0692 -0.4147
C -1.5798 0.1112 -0.8431
H 3.5809 -2.3371 0.4395
H 2.1495 -2.3924 1.4303
H 1.8497 -1.2487 -1.3428
H 2.1858 -2.9501 -1.2406
H -0.2514 -2.4205 -1.3768
H 0.2362 -3.4818 -0.0842
H 0.0598 -1.7242 1.5778
H -1.4363 -2.0404 0.7528
H -1.1495 0.2788 1.2373
H 1.1062 0.5476 -0.7443
H 1.1517 0.0136 2.2033
H 2.0577 1.4083 1.6859
H 3.3476 0.0688 0.0854
H 3.5733 -0.3837 1.7587
H -0.3298 2.4195 1.1564
H 1.1066 2.8469 0.2451
H -0.9971 3.5898 -0.9220
H 0.0167 2.5187 -1.8702
H -2.1540 1.6812 -2.2195
H -3.8842 2.1831 -0.5562
H -2.7436 1.8909 0.7671
H -3.7204 -0.2170 -1.2382
H -3.3137 -0.5301 0.4615
H -1.2888 -0.5291 -1.6773